Geometry (calculated, gas phase, Å, at the energy minimum)

COC(=O)[C@H]1O[C@@H]1P(C)C, C6H11O3P

Rotational constants (GHz): 2.929, 0.524, 0.489

21
COC(=O)[C@H]1O[C@@H]1P(C)C
O 0.009 -2.106 -1.768
C -1.624 2.981 -0.319
C 0.500 -1.807 -0.714
P -1.376 1.604 0.872
O 1.152 -2.657 0.091
H 0.982 2.288 0.896
H 1.738 -4.028 -1.351
H -1.488 -0.062 -0.983
H 0.009 3.105 2.137
H -2.446 2.737 -0.990
C -0.737 0.384 -0.336
C 0.196 2.154 1.639
H 0.215 -4.403 -0.528
H 1.044 -0.312 0.799
H -1.895 3.882 0.230
H 1.761 -4.560 0.354
C 0.455 -0.443 -0.099
C 1.217 -4.002 -0.398
H -0.725 3.169 -0.905
H 0.519 1.443 2.397
O 0.496 0.635 -1.024

CC(=O)Oc1ccc(C#N)[nH]1, C7H6N2O2

Rotational constants (GHz): 2.711, 0.641, 0.520

17
CC(=O)Oc1ccc(C#N)[nH]1
C 2.992 -0.399 1.467
O 1.683 1.346 0.450
H 3.398 -1.205 0.860
C 1.806 0.196 0.781
C -1.952 0.624 -1.056
N -0.690 0.738 -0.515
H -1.314 -2.424 0.026
C -0.329 -0.477 -0.034
H -3.317 -1.070 -1.233
C -2.370 -0.680 -0.906
C -1.335 -1.387 -0.253
C -2.607 1.737 -1.637
H 2.687 -0.824 2.421
O 0.861 -0.758 0.576
H -0.113 1.560 -0.457
N -3.138 2.653 -2.110
H 3.739 0.371 1.620

CCN(C=O)CC=O, C5H9NO2

Rotational constants (GHz): 2.260, 1.827, 1.231

17
CCN(C=O)CC=O
H -0.436 0.118 -3.019
O -1.058 -1.242 2.307
H -0.544 -1.414 -2.142
C -0.151 -0.400 -2.104
C -0.694 0.342 -0.894
O 0.489 2.090 1.518
H -2.288 -0.775 0.758
H 1.734 -0.346 0.071
H 2.308 1.309 1.875
H 1.160 -0.918 1.636
H -1.782 0.382 -0.937
C -1.282 -0.796 1.199
H -0.341 1.374 -0.879
N -0.338 -0.292 0.363
C 1.287 1.190 1.470
H 0.936 -0.457 -2.083
C 1.002 -0.165 0.862

O=[N+]([O-])NC(=S)N[C@H]1CO1, C3H5N3O3S

Rotational constants (GHz): 1.662, 0.772, 0.548

15
O=[N+]([O-])NC(=S)N[C@H]1CO1
N 0.109 0.746 -2.558
H 0.354 -2.375 2.721
H -0.916 -0.231 2.119
N -0.608 1.340 -1.540
O 0.100 1.354 -3.607
C -0.639 1.032 -0.173
C -0.066 -0.565 1.543
O 0.666 -0.322 -2.344
H 0.368 -0.675 -0.524
O 1.187 -0.477 2.201
C 0.667 -1.776 1.877
H 1.208 -2.297 1.096
N -0.106 -0.140 0.190
H -0.951 2.251 -1.803
S -1.373 2.136 0.803

O=C(O)c1cncc(C[C@]2(S)CCSC2)c1, C11H13NO2S2

Rotational constants (GHz): 0.722, 0.257, 0.208

29
O=C(O)c1cncc(C[C@]2(S)CCSC2)c1
C 0.155 1.914 0.641
C 0.952 1.160 -0.443
H -1.873 1.207 -1.348
C 0.059 3.394 0.261
H -3.078 2.043 -0.367
H -1.380 0.379 0.890
H 0.988 3.768 -0.166
O -0.539 -4.781 -0.692
C -0.807 -3.490 -0.963
H 1.482 -4.059 0.464
C 1.056 -0.323 -0.234
C -2.012 1.909 -0.528
C 0.234 -2.566 -0.455
H -0.766 -0.862 -1.267
H 0.871 0.527 2.446
O -1.795 -3.141 -1.558
C 1.348 -3.007 0.255
C -1.301 1.457 0.744
C 2.142 -0.880 0.449
H 1.951 1.594 -0.478
H 0.477 1.362 -1.406
S -1.264 3.511 -0.986
H -1.747 1.946 1.609
S 0.997 1.847 2.259
H -0.202 3.994 1.131
H -1.271 -5.289 -1.063
C 0.092 -1.204 -0.703
H 2.931 -0.231 0.811
N 2.297 -2.181 0.699